Calculated acidities (gas phase, 298.15 K, from a machine-learned potential, ±2 kJ/mol)

NCC1CC(C(F)(F)F)C(=O)O1:

ion formed                   atom  deprotonation enthalpy (kJ/mol)
NCC1C[C-](C(F)(F)F)C(=O)O1   C     1454.5
[NH-]CC1CC(C(F)(F)F)C(=O)O1  N     1570.0

O=C(O)c1ncoc1F:

ion formed         atom  deprotonation enthalpy (kJ/mol)
O=C([O-])c1ncoc1F  O     1411.8

CC(CO)CF:

ion formed   atom  deprotonation enthalpy (kJ/mol)
CC(C[O-])CF  O     1547.8